# Calculated bonds broken and formed (isolated molecules, 298.15 K, bond dissociation enthalpies in kcal/mol, ±0.6 kcal/mol)

C#CCCC(CC=O)C(=O)OC + OO -> C#CCCO + COC(=O)C(O)CC=O; broken C-C in C#CCCC(CC=O)C(=O)OC 84.7, O-O in OO 50.1; formed C-O in C#CCCO 96.0, C-O in COC(=O)C(O)CC=O 90.3; ΔH 134.8 - 186.3 = -51.5 kcal/mol

CC(Cc1ccncc1)OC(=O)CCl + [H][H] -> CCCc1ccncc1 + O=C(O)CCl; broken C-O in CC(Cc1ccncc1)OC(=O)CCl 92.0, H-H in [H][H] 104.1; formed C-H in CCCc1ccncc1 99.1, O-H in O=C(O)CCl 110.0; ΔH 196.1 - 209.1 = -13.0 kcal/mol

O=C1OC(O)CC1c1ccccc1 + ClCl -> Cl + O=C1OC(O)CC1(Cl)c1ccccc1; broken H-C in O=C1OC(O)CC1c1ccccc1 82.0, Cl-Cl in ClCl 57.8; formed H-Cl in Cl 103.0, C-Cl in O=C1OC(O)CC1(Cl)c1ccccc1 62.3; ΔH 139.8 - 165.3 = -25.5 kcal/mol

CC(C)c1cccc(C2CC2)c1 + OO -> CC(C)O + Oc1cccc(C2CC2)c1; broken C-C in CC(C)c1cccc(C2CC2)c1 100.5, O-O in OO 50.1; formed C-O in CC(C)O 95.4, C-O in Oc1cccc(C2CC2)c1 111.4; ΔH 150.6 - 206.8 = -56.2 kcal/mol